## Isomers, computed (gas phase, 298.15 K, from a machine-learned potential, ±0.3 kcal/mol)

### C11H9N7O

{"isomer": "ONc1ccn(/C=C\\c2nncc3nnccc23)n1", "delta_h_relative_to_the_lowest_isomer_listed_kcal_per_mol": 4.0}
{"isomer": "ONc1ccn(/C=C/c2nncc3nnccc23)n1", "delta_h_relative_to_the_lowest_isomer_listed_kcal_per_mol": 0.0}

### C6H6N4O2

{"isomer": "C=C(C=O)/C(=N/O)c1nc[nH]n1", "delta_h_relative_to_the_lowest_isomer_listed_kcal_per_mol": 0.0}
{"isomer": "C=C(C=O)/C(=N\\O)c1nc[nH]n1", "delta_h_relative_to_the_lowest_isomer_listed_kcal_per_mol": 2.1}

### C4H7ClO2

{"isomer": "CO/C=C/[C@@H](O)Cl", "delta_h_relative_to_the_lowest_isomer_listed_kcal_per_mol": 41.5}
{"isomer": "O=CC[C@@H](O)CCl", "delta_h_relative_to_the_lowest_isomer_listed_kcal_per_mol": 23.1}
{"isomer": "O=C(O)CCCCl", "delta_h_relative_to_the_lowest_isomer_listed_kcal_per_mol": 0.0}
{"isomer": "CC[C@@H](Cl)C(=O)O", "delta_h_relative_to_the_lowest_isomer_listed_kcal_per_mol": 3.4}
{"isomer": "CCC(=O)OCCl", "delta_h_relative_to_the_lowest_isomer_listed_kcal_per_mol": 11.8}
{"isomer": "C[C@@H](CCl)C(=O)O", "delta_h_relative_to_the_lowest_isomer_listed_kcal_per_mol": 0.8}
{"isomer": "O/C=C\\OCCCl", "delta_h_relative_to_the_lowest_isomer_listed_kcal_per_mol": 42.9}
{"isomer": "O=COCCCCl", "delta_h_relative_to_the_lowest_isomer_listed_kcal_per_mol": 15.3}
{"isomer": "OCO/C=C/CCl", "delta_h_relative_to_the_lowest_isomer_listed_kcal_per_mol": 39.8}
{"isomer": "COO/C=C/CCl", "delta_h_relative_to_the_lowest_isomer_listed_kcal_per_mol": 100.0}
{"isomer": "CCOC(=O)CCl", "delta_h_relative_to_the_lowest_isomer_listed_kcal_per_mol": 13.6}
{"isomer": "OOC/C=C/CCl", "delta_h_relative_to_the_lowest_isomer_listed_kcal_per_mol": 95.1}

### C15H27N5O3

{"isomer": "CC[C@@H]1CCC[C@H](OC)[C@@](C)(/C=N/O)C[C@@H]1[C@@H](O)c1nn[nH]n1", "delta_h_relative_to_the_lowest_isomer_listed_kcal_per_mol": 0.0}
{"isomer": "CC[C@@H]1CCC[C@@H](OC)[C@](C)(/C=N/O)C[C@@H]1[C@@H](O)c1nn[nH]n1", "delta_h_relative_to_the_lowest_isomer_listed_kcal_per_mol": 3.2}
{"isomer": "CC[C@@H]1CCC[C@@H](OC)[C@@](C)(/C=N\\O)C[C@H]1[C@H](O)c1nn[nH]n1", "delta_h_relative_to_the_lowest_isomer_listed_kcal_per_mol": 2.5}
{"isomer": "CC[C@@H]1CCC[C@@H](OC)[C@@](C)(/C=N/O)C[C@@H]1[C@@H](O)c1nn[nH]n1", "delta_h_relative_to_the_lowest_isomer_listed_kcal_per_mol": 2.0}